Enthalpies of isomers (calculated, gas phase, 298.15 K)

C9H15N5O3S (±0.012 eV):

{"isomer": "CC(=O)N[C@H](O/C(=N\\O)c1nnsn1)C(C)(C)C", "delta_h_relative_to_the_lowest_isomer_listed_ev": 0.000}
{"isomer": "CC(=O)N[C@H](O/C(=N/O)c1nnsn1)C(C)(C)C", "delta_h_relative_to_the_lowest_isomer_listed_ev": 0.118}

C10H15PS (±0.01 eV):

{"isomer": "C#CC[C@H](C=C)S/C=C/P(C)C", "delta_h_relative_to_the_lowest_isomer_listed_ev": 0.000}
{"isomer": "C#CC[C@H](C=C)S/C=C\\P(C)C", "delta_h_relative_to_the_lowest_isomer_listed_ev": 0.050}

C6H11BO3 (±0.009 eV):

{"isomer": "C=C(/C=C/B(O)O)COC", "delta_h_relative_to_the_lowest_isomer_listed_ev": 0.000}
{"isomer": "C=C(/C=C\\B(O)O)COC", "delta_h_relative_to_the_lowest_isomer_listed_ev": 0.064}

C9H15BrOS (±0.01 eV):

{"isomer": "Br[C@H]1CC[C@@H]2COCS[C@H]2CC1", "delta_h_relative_to_the_lowest_isomer_listed_ev": 0.000}
{"isomer": "Br[C@H]1CC[C@H]2COCS[C@@H]2CC1", "delta_h_relative_to_the_lowest_isomer_listed_ev": 0.010}
{"isomer": "Br[C@H]1CC[C@@H]2COCS[C@@H]2CC1", "delta_h_relative_to_the_lowest_isomer_listed_ev": 0.016}
{"isomer": "Br[C@H]1CC[C@H]2COCS[C@H]2CC1", "delta_h_relative_to_the_lowest_isomer_listed_ev": 0.061}

C8H8ClN5O (±0.03 eV):

{"isomer": "Cl[C@H](Cc1cnccn1)Cc1nnno1", "delta_h_relative_to_the_lowest_isomer_listed_ev": 0.000}
{"isomer": "O/N=C/[C@H](C#Cc1c[nH]nn1)[C@@]1(Cl)CN1", "delta_h_relative_to_the_lowest_isomer_listed_ev": 3.301}

C13H21FN6O2 (±0.04 eV):

{"isomer": "CC(=O)N[C@H]1CC[C@H]2[C@H](O1)[C@@H](NCc1nnn[nH]1)CC[C@H]2F", "delta_h_relative_to_the_lowest_isomer_listed_ev": 0.000}
{"isomer": "CCC(=O)N[C@]1(F)C[C@](N)(CO)C[C@H]1/N=N/c1c[nH]c(C)n1", "delta_h_relative_to_the_lowest_isomer_listed_ev": 0.061}

C7H13NO2 (±0.009 eV):

{"isomer": "COC/C(C)=C\\NC(C)=O", "delta_h_relative_to_the_lowest_isomer_listed_ev": 0.000}
{"isomer": "COC/C(C)=C/NC(C)=O", "delta_h_relative_to_the_lowest_isomer_listed_ev": 0.051}

C12H15FN4O6 (±0.014 eV):

{"isomer": "Cc1nc(C(=O)[C@H](OCC(N)=O)C(=O)[C@H]2[C@H](F)N[C@H]2CO)no1", "delta_h_relative_to_the_lowest_isomer_listed_ev": 0.000}
{"isomer": "Cc1nc(C(=O)[C@H](OCC(N)=O)C(=O)[C@H]2[C@@H](F)N[C@@H]2CO)no1", "delta_h_relative_to_the_lowest_isomer_listed_ev": 0.174}
{"isomer": "Cc1nc(C(=O)[C@H](OCC(N)=O)C(=O)[C@H]2[C@@H](F)N[C@H]2CO)no1", "delta_h_relative_to_the_lowest_isomer_listed_ev": 0.178}
{"isomer": "Cc1nc(C(=O)[C@H](OCC(N)=O)C(=O)[C@H]2[C@@H](CO)N[C@H]2F)no1", "delta_h_relative_to_the_lowest_isomer_listed_ev": 0.276}